Bonds broken and formed, computed (isolated molecules, 298.15 K, bond dissociation enthalpies in kJ/mol, ±2 kJ/mol)

C=C(C)CN(C)C(C)=O + ammonia (N) -> methylamine (CN) + C=CCN(C)C(C)=O: ΔH 62.5 kJ/mol
  broken: C-C in C=C(C)CN(C)C(C)=O 421.2, N-H in ammonia (N) 448.6
  formed: C-N in methylamine (CN) 352.4, C-H in C=CCN(C)C(C)=O 454.9

C=CCC(=O)N(C)C + chloromethane (CCl) -> 1-butene (C=CCC) + CN(C)C(=O)Cl: ΔH -17.2 kJ/mol
  broken: C-C in C=CCC(=O)N(C)C 291.7, C-Cl in chloromethane (CCl) 349.7
  formed: C-C in 1-butene (C=CCC) 313.6, C-Cl in CN(C)C(=O)Cl 345.0

C=CCC(=O)N(C)CC + chloromethane (CCl) -> methane (C) + C=CCC(=O)N(C)CCCl: ΔH -20.0 kJ/mol
  broken: H-C in C=CCC(=O)N(C)CC 426.3, C-Cl in chloromethane (CCl) 349.7
  formed: H-C in methane (C) 438.0, C-Cl in C=CCC(=O)N(C)CCCl 358.0